## Conformers, computed (gas phase, atoms numbered as in the SMILES, hydrogens last, ±0.4 kJ/mol)

### C=Cc1cnc(CO)c(OCC)n1

| conformer | shape | relative energy (kJ/mol) |
| --- | --- | --- |
| 1 | C1-C2-C3-C4 -180°; N5-C6-C7-O8 0°; C6-C7-O8-H20 0°; C6-C9-O10-C11 180°; C9-O10-C11-C12 -180°; hydrogen bond O8-H···N5 2.02 Å | 0.00 |
| 2 | C1-C2-C3-C4 -179°; N5-C6-C7-O8 0°; C6-C7-O8-H20 0°; C6-C9-O10-C11 180°; C9-O10-C11-C12 -81°; hydrogen bond O8-H···N5 2.02 Å | 1.60 |
| 3 | C1-C2-C3-C4 -15°; N5-C6-C7-O8 1°; C6-C7-O8-H20 -1°; C6-C9-O10-C11 180°; C9-O10-C11-C12 180°; hydrogen bond O8-H···N5 2.02 Å | 6.36 |
| 4 | C1-C2-C3-C4 -14°; N5-C6-C7-O8 0°; C6-C7-O8-H20 -1°; C6-C9-O10-C11 179°; C9-O10-C11-C12 -81°; hydrogen bond O8-H···N5 2.02 Å | 8.14 |
| 5 | C1-C2-C3-C4 179°; N5-C6-C7-O8 -123°; C6-C7-O8-H20 -63°; C6-C9-O10-C11 180°; C9-O10-C11-C12 81° | 9.59 |

### C=Cc1cnc(Cc2ccc(C(N)=O)s2)cn1

| conformer | shape | relative energy (kJ/mol) |
| --- | --- | --- |
| 1 | C1-C2-C3-C4 -180°; N5-C6-C7-C8 80°; C6-C7-C8-C9 -72°; C10-C11-C12-N13 10°; C11-C12-N13-H26 171° | 0.00 |
| 2 | C1-C2-C3-C4 -180°; N5-C6-C7-C8 -80°; C6-C7-C8-C9 68°; C10-C11-C12-N13 7°; C11-C12-N13-H26 21° | 0.10 |
| 3 | C1-C2-C3-C4 -180°; N5-C6-C7-C8 80°; C6-C7-C8-C9 -82°; C10-C11-C12-N13 -8°; C11-C12-N13-H26 -21° | 0.15 |
| 4 | C1-C2-C3-C4 178°; N5-C6-C7-C8 -107°; C6-C7-C8-C9 -115°; C10-C11-C12-N13 169°; C11-C12-N13-H26 -20° | 0.23 |
| 5 | C1-C2-C3-C4 179°; N5-C6-C7-C8 -121°; C6-C7-C8-C9 -118°; C10-C11-C12-N13 171°; C11-C12-N13-H26 -172° | 0.48 |

### C=Cc1cnc(Cl)cc1C(=O)Nc1cccc(OCC)n1

| conformer | shape | relative energy (kJ/mol) |
| --- | --- | --- |
| 1 | C1-C2-C3-C4 -34°; C8-C9-C10-O11 -131°; C9-C10-N12-C13 -180°; C10-N12-C13-C14 4°; C16-C17-O18-C19 179° | 0.00 |
| 2 | C1-C2-C3-C4 41°; C8-C9-C10-O11 37°; C9-C10-N12-C13 179°; C10-N12-C13-C14 2°; C16-C17-O18-C19 179° | 0.08 |
| 3 | C1-C2-C3-C4 -41°; C8-C9-C10-O11 -37°; C9-C10-N12-C13 179°; C10-N12-C13-C14 -1°; C16-C17-O18-C19 177° | 0.41 |
| 4 | C1-C2-C3-C4 -32°; C8-C9-C10-O11 -129°; C9-C10-N12-C13 -179°; C10-N12-C13-C14 4°; C16-C17-O18-C19 179° | 2.18 |
| 5 | C1-C2-C3-C4 29°; C8-C9-C10-O11 -135°; C9-C10-N12-C13 -178°; C10-N12-C13-C14 3°; C16-C17-O18-C19 179° | 3.03 |

### C=Cc1cnc(O[C@H](C)S(N)(=O)=O)cc1C=O

| conformer | shape | relative energy (kJ/mol) |
| --- | --- | --- |
| 1 | C1-C2-C3-C4 36°; N5-C6-O7-C8 -8°; C6-O7-C8-C9 -143°; O7-C8-S10-N11 -50°; C8-S10-N11-H26 76° | 0.00 |
| 2 | C1-C2-C3-C4 -36°; N5-C6-O7-C8 14°; C6-O7-C8-C9 -146°; O7-C8-S10-N11 66°; C8-S10-N11-H26 118° | 1.12 |
| 3 | C1-C2-C3-C4 -36°; N5-C6-O7-C8 3°; C6-O7-C8-C9 -90°; O7-C8-S10-N11 -60°; C8-S10-N11-H26 110° | 2.71 |
| 4 | C1-C2-C3-C4 -36°; N5-C6-O7-C8 5°; C6-O7-C8-C9 -92°; O7-C8-S10-N11 60°; C8-S10-N11-H26 -109° | 3.45 |
| 5 | C1-C2-C3-C4 40°; N5-C6-O7-C8 0°; C6-O7-C8-C9 -86°; O7-C8-S10-N11 -53°; C8-S10-N11-H26 66° | 5.70 |

### C=Cc1cnc(OC(F)(F)F)cn1

| conformer | shape | relative energy (kJ/mol) |
| --- | --- | --- |
| 1 | C1-C2-C3-C4 180°; N5-C6-O7-C8 0°; C6-O7-C8-F9 -180° | 0.00 |
| 2 | C1-C2-C3-C4 -12°; N5-C6-O7-C8 1°; C6-O7-C8-F9 179° | 4.38 |
| 3 | C1-C2-C3-C4 10°; N5-C6-O7-C8 -180°; C6-O7-C8-F9 -61° | 10.68 |

### C=Cc1cnc(OCC)nc1C

| conformer | shape | relative energy (kJ/mol) |
| --- | --- | --- |
| 1 | C1-C2-C3-C4 -32°; N5-C6-O7-C8 0°; C6-O7-C8-C9 180° | 0.00 |
| 2 | C1-C2-C3-C4 30°; N5-C6-O7-C8 -180°; C6-O7-C8-C9 -179° | 0.74 |
| 3 | C1-C2-C3-C4 -32°; N5-C6-O7-C8 -2°; C6-O7-C8-C9 -82° | 1.80 |
| 4 | C1-C2-C3-C4 30°; N5-C6-O7-C8 -178°; C6-O7-C8-C9 81° | 2.58 |